## Enthalpies of isomers of C16H30N2 (computed, isolated molecules, 298.15 K, machine-learned potential, ±0.8 kcal/mol)

isomer: enthalpy above the lowest of these (kcal/mol)
C1CCCC(CN[C@@]23CCC[C@@H]2CCNC3)CC1: 0.0
C1CCN[C@@H]2CC[C@@H](CC[C@H]3CCCN3)[C@@H]2CC1: 4.2